# Calculated reaction energies (gas phase, 298.15 K, ±3 kJ/mol)

reaction: type | ΔH (kJ/mol) | Gibbs energy of reaction (kJ/mol) | log10 K
CCNC(=O)C(N)Oc1ccccc1 + ClCl → NC(Oc1ccccc1)C(=O)NCCCl + Cl: chlorination of a saturated carbon | -125.1 | -117.9 | 20.7
CCNC(=O)C(N)Oc1ccccc1 + C → CC + CNC(=O)C(N)Oc1ccccc1: exchange of groups with methane | 19.0 | 14.0 | -2.4
CCNC(=O)C(N)SC + OO → CCNC(=O)C(N)S(C)=O + O: oxidation of the sulfur atom with hydrogen peroxide | -233.0 | -224.5 | 39.3
CCNC(=O)C(N)SC + ClCl → CSC(N)C(=O)NCCCl + Cl: chlorination of a saturated carbon | -125.0 | -119.3 | 20.9
CCNC(=O)C(N)c1ccc(OC)cc1 + ClCl → CCNC(=O)C(N)c1ccc(OC)c(Cl)c1 + Cl: chlorination of the aromatic ring | -109.9 | -107.7 | 18.9
CCNC(=O)C(N)c1ccc(OC)cc1 + C → CCNC=O + COc1ccc(C(C)N)cc1: exchange of groups with methane | 40.8 | 28.3 | -5.0